Tautomers, computed (gas phase, 298.15 K, ±1.9 kJ/mol):

{"tautomer_a": "C=C(O)NCNCC(C)C", "tautomer_b": "CC(=O)NCNCC(C)C", "delta_h_a_to_b_kj_per_mol": -99, "delta_g_a_to_b_kj_per_mol": -105}
{"tautomer_a": "CC(O)=NCNCC(C)C", "tautomer_b": "CC(=O)NCNCC(C)C", "delta_h_a_to_b_kj_per_mol": -45, "delta_g_a_to_b_kj_per_mol": -50}